**Computed tautomeric equilibria (gas phase, 298.15 K, ±0.3 to 0.7 kcal/mol)**

tautomer A: tautomer B; ΔH (A to B) (kcal/mol); ΔG (A to B) (kcal/mol); B at equilibrium (%)
- C=CCN(C)C(=O)CC#N: C=CCN(C)C(O)=CC#N; 12.9; 13.4; <1
- CC(=O)NC1CC(=O)N(Br)C1: CC(O)=NC1C=C(O)N(Br)C1; 34.7; 35.0; <1
- CC(=O)NC1CC(=O)N(Br)C1: C=C(O)NC1CC(=O)N(Br)C1; 24.4; 25.4; <1
- CC(=O)NC1CC(=O)N(Br)C1: C=C(O)NC1C=C(O)N(Br)C1; 45.2; 45.9; <1
- CC(=O)NC1CC(=O)N(Br)C1: CC(O)=NC1CC(=O)N(Br)C1; 12.2; 12.5; <1
- CCCC(=N)CC: CCC=C(N)CC; 3.2; 3.3; <1
- CCCC(=N)CC: CC=C(N)CCC; 2.6; 2.1; 3
- O=CCSCF: OC=CSCF; 4.2; 4.5; <1
- CC(=O)CCC(C=O)N(C)C: CC(=O)CCC(=CO)N(C)C; 4.0; 5.0; <1
- CC(=O)CCC(C=O)N(C)C: C=C(O)CCC(C=O)N(C)C; 12.3; 13.0; <1
- CC(=O)CCC(C=O)N(C)C: C=C(O)CCC(=CO)N(C)C; 17.0; 18.1; <1
- CC(=O)CCC(C=O)N(C)C: CC(O)=CCC(=CO)N(C)C; 15.2; 16.1; <1
- Fc1ccc(-c2ccn[nH]2)cc1: Fc1ccc(-c2cc[nH]n2)cc1; -1.2; -1.0; 85
- CC(=O)Oc1ccc2nc(CN)[nH]c2c1: CC(=O)Oc1ccc2[nH]c(CN)nc2c1; 0.0; 0.2; 43
- CC(=O)Oc1ccc2nc(CN)[nH]c2c1: C=C(O)Oc1ccc2[nH]c(CN)nc2c1; 24.1; 24.8; <1
- CC(=O)Oc1ccc2nc(CN)[nH]c2c1: C=C(O)Oc1ccc2nc(CN)[nH]c2c1; 24.1; 24.7; <1
- CC(=O)Nc1cccc(C=CCN)c1: CC(O)=Nc1cccc(C=CCN)c1; 10.1; 10.6; <1
- CC(=O)Nc1cccc(C=CCN)c1: C=C(O)Nc1cccc(C=CCN)c1; 24.4; 25.1; <1
- N=Cc1ccc(N)cc1: N=CC1C=CC(=N)C=C1; 29.9; 29.4; <1
- N=Cc1ccc(N)cc1: N=C1C=CC(=CN)C=C1; 17.2; 17.1; <1
- CC(=O)NC1CCCC(C(N)=O)O1: C=C(O)NC1CCCC(C(=N)O)O1; 40.8; 40.7; <1
- CC(=O)NC1CCCC(C(N)=O)O1: CC(=O)NC1CCCC(C(=N)O)O1; 18.1; 18.3; <1
- CC(=O)NC1CCCC(C(N)=O)O1: CC(O)=NC1CCCC(C(N)=O)O1; 14.6; 14.1; <1
- CC(=O)NC1CCCC(C(N)=O)O1: C=C(O)NC1CCCC(C(N)=O)O1; 28.8; 29.1; <1
- Nc1ncccc1C(F)(F)F: N=c1[nH]cccc1C(F)(F)F; 18.1; 18.0; <1